Electron affinities of radicals (calculated, gas phase, 298.15 K, from a machine-learned potential, ±0.5 kcal/mol):

{"radical": "O=C(O)CC(=O)C(=O)[CH]C1CC1", "anion": "O=C(O)CC(=O)C(=O)[CH-]C1CC1", "electron_affinity_kcal_per_mol": 54.2}
{"radical": "O=C(O)CC(=O)C(=O)[CH]CCl", "anion": "O=C(O)CC(=O)C(=O)[CH-]CCl", "electron_affinity_kcal_per_mol": 68.4}
{"radical": "O=C([CH]c1ccncc1)C(=O)Cc1ccncc1", "anion": "O=C([CH-]c1ccncc1)C(=O)Cc1ccncc1", "electron_affinity_kcal_per_mol": 72.8}
{"radical": "O=C(O)[CH]C(=O)C(=O)CC1CC1", "anion": "O=C(O)[CH-]C(=O)C(=O)CC1CC1", "electron_affinity_kcal_per_mol": 77.3}
{"radical": "O=C(O)[CH]C(=O)C(=O)CCCl", "anion": "O=C(O)[CH-]C(=O)C(=O)CCCl", "electron_affinity_kcal_per_mol": 78.7}
{"radical": "[O]C(=O)CC(=O)C(=O)CC1CC1", "anion": "O=C([O-])CC(=O)C(=O)CC1CC1", "electron_affinity_kcal_per_mol": 96.9}
{"radical": "[O]C(=O)CC(=O)C(=O)CCCl", "anion": "O=C([O-])CC(=O)C(=O)CCCl", "electron_affinity_kcal_per_mol": 101.9}